Calculated positions (bohr) and forces (hartree/bohr, ±0.00018), distorted molecules. Atoms in the order of the SMILES, hydrogens last

CC(=O)C[C@H]1C[C@H]1[S@](C)=O:

Energy above the relaxed shape: 0.0635 hartree

22
positions, forces
C 3.988 3.483 1.589 -0.0521 -0.0548 -0.0720
C 2.290 0.950 1.868 0.0009 0.0656 0.0016
O 3.151 -1.116 1.710 0.0154 -0.0276 -0.0016
C -0.540 1.422 2.250 0.0487 -0.0652 0.0642
C -2.039 -0.953 1.895 -0.0234 0.0186 -0.0292
C -4.726 -0.620 0.816 0.1214 0.0694 -0.0678
C -2.604 -1.929 -0.796 -0.0128 -0.0250 0.0460
S -1.273 -0.922 -3.686 -0.0467 0.0990 0.0166
C 1.280 -2.697 -3.791 0.0386 -0.0807 -0.0386
O -0.345 1.804 -3.096 -0.0124 -0.0374 -0.0154
H 3.387 4.941 2.756 -0.0089 0.0254 0.0230
H 3.353 3.960 -0.529 0.0192 -0.0040 0.0438
H 5.931 3.016 1.668 0.0171 -0.0017 0.0020
H -1.081 2.977 1.368 -0.0276 0.0633 -0.0507
H -0.603 1.974 4.267 -0.0029 -0.0044 -0.0016
H -1.852 -2.318 3.397 0.0031 -0.0051 -0.0048
H -6.033 -1.718 1.481 -0.0809 -0.0548 0.0310
H -4.976 1.294 -0.021 -0.0117 -0.0162 0.0175
H -2.764 -3.977 -0.793 -0.0013 0.0002 -0.0034
H 0.678 -4.752 -4.125 0.0056 0.0257 0.0091
H 2.353 -2.283 -5.523 -0.0048 0.0066 0.0060
H 2.454 -2.583 -2.202 0.0155 0.0033 0.0244

Bond to hydrogen, length, relaxed length, force on H away from its neighbour:
C1–H11 1.962 2.060 0.0353
C1–H12 2.262 2.062 -0.0472
C1–H13 2.000 2.051 0.0171
C4–H14 1.868 2.056 0.0846
C4–H15 2.092 2.069 -0.0026
C5–H16 2.038 2.042 0.0002
C6–H17 1.832 2.039 0.1018
C6–H18 2.104 2.046 -0.0203
C7–H19 2.054 2.047 -0.0001
C9–H20 2.167 2.059 -0.0273
C9–H21 2.079 2.055 -0.0062
C9–H22 1.979 2.054 0.0290

CC(C)CSCc1ccc(C(F)(F)F)cc1:

Energy above the relaxed shape: 0.0258 hartree

31
positions, forces
C 4.226 4.045 -0.658 -0.0152 -0.0143 -0.0141
C 2.018 3.530 -2.436 0.0112 -0.0133 -0.0331
C 2.004 5.332 -4.733 0.0228 0.0003 0.0083
C -0.412 3.696 -1.013 -0.0288 -0.0223 -0.0201
S -3.331 2.643 -2.841 0.0175 0.0295 0.0159
C -2.616 -0.570 -3.230 -0.0258 -0.0336 0.0182
C -2.145 -2.017 -0.780 0.0293 -0.0148 0.0060
C -3.997 -2.341 1.092 -0.0371 0.0591 -0.0704
C -3.566 -3.360 3.306 0.0535 -0.0510 0.0597
C -1.100 -4.412 3.786 -0.0371 -0.0003 0.0078
C -0.601 -5.669 6.288 -0.0031 -0.0016 -0.0158
F 1.248 -7.385 6.164 0.0020 -0.0013 -0.0021
F 0.059 -3.981 7.979 0.0115 0.0179 0.0196
F -2.628 -6.819 7.226 -0.0090 -0.0071 -0.0016
C 0.737 -4.265 1.984 -0.0114 -0.0004 0.0142
C 0.273 -3.091 -0.243 -0.0376 0.0352 -0.0420
H 4.038 5.884 0.078 0.0006 0.0233 0.0139
H 4.190 2.660 0.813 0.0002 -0.0057 0.0145
H 6.007 3.876 -1.581 0.0132 0.0005 -0.0104
H 2.320 1.578 -3.224 -0.0073 0.0135 0.0092
H 0.459 5.033 -6.032 -0.0062 -0.0031 0.0010
H 1.911 7.279 -4.009 0.0013 -0.0031 -0.0058
H 3.787 5.074 -5.820 -0.0109 0.0053 0.0079
H -0.845 5.580 -0.473 -0.0033 0.0192 0.0042
H -0.415 2.542 0.644 0.0014 -0.0078 0.0126
H -1.095 -0.870 -4.488 0.0182 -0.0022 -0.0141
H -4.337 -1.366 -4.138 0.0102 0.0044 0.0036
H -5.838 -1.403 0.728 0.0113 -0.0104 0.0021
H -4.953 -3.585 4.746 -0.0103 0.0022 0.0055
H 2.521 -4.986 2.327 0.0327 -0.0159 0.0077
H 1.714 -2.866 -1.656 0.0062 -0.0020 -0.0021

Bond to hydrogen, length, relaxed length, force on H away from its neighbour:
C1–H17 1.990 2.063 0.0266
C1–H18 2.021 2.061 0.0145
C1–H19 2.013 2.060 0.0164
C2–H20 2.127 2.068 -0.0168
C3–H21 2.041 2.058 0.0045
C3–H22 2.079 2.064 -0.0050
C3–H23 2.104 2.060 -0.0140
C4–H24 2.007 2.064 0.0199
C4–H25 2.019 2.064 0.0148
C6–H26 1.996 2.057 0.0231
C6–H27 2.102 2.061 -0.0116
C8–H28 2.098 2.045 -0.0149
C9–H29 2.012 2.041 0.0108
C15–H30 1.955 2.041 0.0371
C16–H31 2.031 2.045 0.0056